Tautomers, calculated (gas phase, 298.15 K, ±2 kJ/mol)

tautomer A	tautomer B	ΔH (A to B) (kJ/mol)	ΔG (A to B) (kJ/mol)
CC(=O)C1C=CCCC1=[N+]([O-])O	CC(=O)C1C=CCCC1[N+](=O)[O-]	-49.1	-47.6
CC(=O)C1=CCCC=C1[NH+]([O-])O	CC(=O)C1C=CCCC1[N+](=O)[O-]	-125.0	-125.1
C=C(O)C1=CCCCC1[N+](=O)[O-]	CC(=O)C1C=CCCC1[N+](=O)[O-]	-37.6	-40.5
C=C(O)C1C=CCCC1=[N+]([O-])O	CC(=O)C1C=CCCC1[N+](=O)[O-]	-83.7	-88.4
CCc1cccc(C(O)C=O)c1	CCc1cccc(C(=O)CO)c1	-24.6	-24.4
CCc1cccc(C(O)=CO)c1	CCc1cccc(C(=O)CO)c1	-42.0	-41.2
C=C(O)ONCC	CCNOC(C)=O	-102.4	-107.3
C=C(O)Oc1cc2ccc(OC)cc2o1	COc1ccc2cc(OC(C)=O)oc2c1	-106.0	-106.8